**Reaction enthalpies from bond strengths, calculated (isolated molecules, 298.15 K, bond dissociation enthalpies in kcal/mol, ±0.5 kcal/mol)**

COC(=O)CNC(=O)CO + CCl (chloromethane) -> CCNC(=O)CO + COC(=O)Cl: ΔH 1.3 kcal/mol
  broken: C-C in COC(=O)CNC(=O)CO 87.8, C-Cl in CCl (chloromethane) 83.6
  formed: C-C in CCNC(=O)CO 84.1, C-Cl in COC(=O)Cl 86.0

COC(=O)CNC(=O)CS + N (ammonia) -> COC(=O)CNC(=O)CN + S (hydrogen sulfide): ΔH 3.8 kcal/mol
  broken: C-S in COC(=O)CNC(=O)CS 72.2, N-H in N (ammonia) 107.2
  formed: C-N in COC(=O)CNC(=O)CN 84.7, S-H in S (hydrogen sulfide) 90.9

COC(=O)CNC(=O)CS(C)(=O)=O + OO (hydrogen peroxide) -> COO (methyl hydroperoxide) + CS(=O)(=O)CC(=O)NCC(=O)O: ΔH -0.1 kcal/mol
  broken: O-C in COC(=O)CNC(=O)CS(C)(=O)=O 101.8, O-O in OO (hydrogen peroxide) 50.1
  formed: O-O in COO (methyl hydroperoxide) 44.1, C-O in CS(=O)(=O)CC(=O)NCC(=O)O 107.9